Distorted molecules, calculated positions (Å) and forces (kJ/mol/Å, ±0.9). Atoms in the order of the SMILES, hydrogens last

NCCC(=O)Cc1cccs1:

Energy above the relaxed shape: 42.7 kJ/mol

N1: at (-2.427, -1.287, -2.282); force (122.2, 174.9, -230.7)
C2: at (-1.886, 0.061, -1.956); force (-27.7, 92.9, -150.2)
C3: at (-0.749, -0.052, -0.965); force (44.1, -21.6, -82.3)
C4: at (-1.207, -0.601, 0.361); force (112.4, 64.7, 8.3)
O5: at (-2.360, -0.716, 0.682); force (-70.8, -14.6, -13.6)
C6: at (-0.108, -0.971, 1.336); force (47.3, 92.9, 28.4)
C7: at (1.056, 0.021, 1.443); force (-69.7, -136.7, -88.4)
C8: at (2.304, -0.094, 0.893); force (19.0, 79.3, 51.5)
C9: at (3.100, 1.077, 1.128); force (-234.9, -49.0, 95.5)
C10: at (2.462, 2.032, 1.863); force (-108.2, -42.1, -30.9)
S11: at (0.830, 1.515, 2.164); force (16.8, 117.4, 80.3)
H12: at (-2.972, -1.524, -1.530); force (-165.5, -96.0, 199.2)
H13: at (-3.051, -1.187, -3.099); force (46.4, -19.0, 71.1)
H14: at (-2.672, 0.798, -1.592); force (79.9, -88.7, -23.4)
H15: at (-1.474, 0.510, -2.924); force (-49.6, -57.7, 121.8)
H16: at (-0.258, 0.930, -0.827); force (-26.9, -37.0, 19.5)
H17: at (0.053, -0.707, -1.406); force (-68.7, 40.2, 52.6)
H18: at (0.281, -1.907, 1.007); force (43.7, -78.7, -26.1)
H19: at (-0.597, -1.136, 2.282); force (-3.6, -0.6, 41.9)
H20: at (2.670, -0.971, 0.409); force (7.0, -35.0, -29.3)
H21: at (4.058, 1.195, 0.828); force (272.2, 17.8, -92.2)
H22: at (2.770, 3.012, 2.182); force (14.5, -3.5, -2.8)

O=C(O)/C=C/[C@H](O)c1ccc([N+](=O)[O-])cc1:

Energy above the relaxed shape: 18.5 kJ/mol

O1: at (3.092, -2.292, -2.067); force (0.6, 1.9, 1.2)
C2: at (3.538, -1.437, -1.344); force (-0.6, -0.5, 0.2)
O3: at (4.795, -1.478, -0.857); force (1.6, -5.1, -2.2)
C4: at (2.822, -0.234, -0.874); force (-4.1, 0.7, -1.9)
C5: at (1.565, -0.022, -1.264); force (6.7, -0.8, 2.6)
C6: at (0.743, 1.154, -0.845); force (-10.3, 5.2, 2.1)
O7: at (1.542, 1.993, -0.033); force (-179.3, 263.4, 108.2)
C8: at (-0.502, 0.690, -0.114); force (0.2, -0.1, -4.8)
C9: at (-1.756, 0.802, -0.706); force (-0.6, 0.3, -1.0)
C10: at (-2.896, 0.375, -0.034); force (-2.4, -0.2, 0.4)
C11: at (-2.748, -0.157, 1.235); force (0.2, 1.1, -1.6)
N12: at (-3.948, -0.598, 1.960); force (3.1, -1.7, 2.6)
O13: at (-5.025, -0.486, 1.394); force (-1.1, 0.4, -0.7)
O14: at (-3.793, -1.048, 3.086); force (-1.3, 0.5, -1.6)
C15: at (-1.511, -0.283, 1.851); force (-1.7, 0.9, 0.1)
C16: at (-0.385, 0.142, 1.163); force (2.0, -0.6, 3.2)
H17: at (5.193, -2.286, -1.206); force (-1.5, 3.6, 1.4)
H18: at (3.345, 0.454, -0.228); force (0.6, 0.5, 0.2)
H19: at (1.086, -0.743, -1.916); force (-0.8, 0.4, -0.3)
H20: at (0.428, 1.686, -1.750); force (-0.9, -1.4, -0.8)
H21: at (0.946, 2.802, 0.289); force (188.4, -267.0, -108.6)
H22: at (-1.848, 1.230, -1.696); force (-0.1, -0.7, 1.2)
H23: at (-3.880, 0.455, -0.470); force (1.8, 0.0, 0.5)
H24: at (-1.449, -0.705, 2.841); force (0.7, -0.6, 0.3)
H25: at (0.593, 0.057, 1.617); force (-1.5, 0.0, -0.7)

C=CO[C@H](/C=C\C(=O)O)[C@H]1CO1:

Energy above the relaxed shape: 265.0 kJ/mol

C1: at (2.584, -0.592, -1.127); force (-320.7, 314.9, -149.8)
C2: at (2.267, -1.500, -0.254); force (16.9, -231.5, 217.2)
O3: at (1.102, -1.764, 0.459); force (104.4, 111.7, -100.7)
C4: at (0.048, -0.804, 0.300); force (179.8, 79.4, -103.2)
C5: at (0.369, 0.484, 0.964); force (210.3, 87.4, 398.8)
C6: at (-0.001, 1.778, 0.698); force (314.6, -371.7, 502.9)
C7: at (-0.661, 2.031, -0.428); force (-153.0, 381.0, -502.6)
O8: at (-1.027, 1.399, -1.362); force (-113.5, -338.5, -127.0)
O9: at (-0.687, 3.347, -0.633); force (-74.7, 309.0, -74.7)
C10: at (-1.083, -1.480, 0.883); force (-106.2, 293.5, 458.6)
C11: at (-2.432, -1.043, 0.386); force (-205.4, -267.8, 584.9)
O12: at (-1.775, -2.223, 0.110); force (-197.1, -538.8, -401.8)
H13: at (3.503, -0.505, -1.603); force (149.4, -28.9, -36.8)
H14: at (1.821, 0.197, -1.508); force (121.3, -140.2, 79.0)
H15: at (3.018, -2.222, 0.084); force (-31.4, 19.8, -22.7)
H16: at (-0.113, -0.521, -0.756); force (-25.4, -81.3, 24.6)
H17: at (1.057, 0.295, 1.968); force (-166.1, 63.4, -252.6)
H18: at (0.377, 2.607, 1.300); force (-31.9, -47.3, -18.2)
H19: at (-1.084, 3.559, -1.534); force (69.1, -82.8, 169.1)
H20: at (-1.149, -1.827, 1.980); force (100.3, 87.2, -141.5)
H21: at (-3.356, -1.265, 1.140); force (214.0, 97.4, -180.1)
H22: at (-2.606, -0.527, -0.433); force (-54.5, 283.9, -323.4)

COC(=O)/C=N/C(=O)CN:

Energy above the relaxed shape: 36.2 kJ/mol

C1: at (-3.524, -2.143, -0.088); force (44.7, -159.8, 220.9)
O2: at (-2.263, -1.649, -0.477); force (70.9, 95.7, -34.2)
C3: at (-1.576, -0.966, 0.483); force (86.8, -70.3, -333.5)
O4: at (-1.917, -0.839, 1.587); force (-80.1, 47.3, 271.9)
C5: at (-0.278, -0.442, -0.141); force (-205.3, -129.8, -95.8)
N6: at (0.563, 0.088, 0.588); force (52.4, 72.4, 183.2)
C7: at (1.748, 0.502, 0.040); force (221.5, -24.0, -118.2)
O8: at (2.506, -0.262, -0.551); force (-79.7, 65.3, 61.5)
C9: at (2.081, 1.961, 0.285); force (63.3, 64.1, -191.6)
N10: at (3.345, 2.465, -0.373); force (-205.8, -9.3, 9.2)
H11: at (-3.936, -2.689, -0.921); force (-10.4, 12.7, -24.7)
H12: at (-4.180, -1.359, 0.297); force (10.5, -8.5, -20.6)
H13: at (-3.308, -2.890, 0.764); force (-72.9, 103.6, -112.6)
H14: at (-0.131, -0.602, -1.208); force (-11.1, 1.1, -7.0)
H15: at (2.120, 2.112, 1.338); force (13.4, 20.7, 80.0)
H16: at (1.230, 2.562, -0.095); force (40.7, -23.9, 25.3)
H17: at (4.099, 1.890, -0.076); force (63.2, -52.7, 17.7)
H18: at (3.273, 2.349, -1.391); force (-2.0, -4.5, 68.5)

C=C/C=C(/N)C(=O)C(N)=O:

Energy above the relaxed shape: 690.9 kJ/mol

C1: at (0.388, -1.091, 3.185); force (19.9, -216.7, 901.0)
C2: at (0.577, -0.537, 2.061); force (-1788.6, -103.1, -10.7)
C3: at (-0.725, -0.319, 1.312); force (416.8, 122.3, -384.4)
C4: at (-0.742, 0.061, -0.037); force (-449.5, -37.6, 49.0)
N5: at (-2.148, 0.439, -0.640); force (686.6, 270.1, -147.3)
C6: at (0.368, 0.213, -0.917); force (574.7, 550.9, 200.1)
O7: at (1.421, 0.751, -0.270); force (-269.3, -256.6, -292.3)
C8: at (0.376, 0.535, -2.510); force (-624.6, -404.9, 355.8)
N9: at (1.447, 1.049, -2.993); force (-193.1, 440.2, 1829.1)
O10: at (-0.746, 0.147, -2.938); force (275.2, 126.6, -139.4)
H11: at (-0.577, -1.256, 3.848); force (167.0, 21.5, -200.4)
H12: at (1.350, -1.222, 3.915); force (-216.5, 0.9, -181.3)
H13: at (1.412, -0.468, 1.940); force (1558.2, 233.3, -444.5)
H14: at (-1.672, -0.504, 1.703); force (-100.0, -18.6, 126.7)
H15: at (-2.052, 0.089, -1.575); force (-6.4, 40.1, -80.0)
H16: at (-2.697, -0.168, -0.264); force (-454.2, -423.5, 329.3)
H17: at (2.181, 1.085, -2.165); force (-165.9, 12.2, -208.5)
H18: at (1.703, 0.872, -3.731); force (569.6, -356.9, -1702.3)

Cc1cccc(/C=C\P(C)C)c1:

Energy above the relaxed shape: 148.4 kJ/mol

C1: at (2.673, 1.007, 1.800); force (75.9, -91.0, 441.1)
C2: at (1.457, 1.541, 1.318); force (-411.2, -263.5, -296.6)
C3: at (1.311, 2.811, 0.810); force (-41.3, 191.1, 61.2)
C4: at (0.074, 3.237, 0.265); force (-85.1, -224.7, 91.2)
C5: at (-1.037, 2.301, 0.164); force (121.2, 450.1, -177.8)
C6: at (-0.838, 1.002, 0.427); force (137.3, -190.9, 152.9)
C7: at (-1.942, 0.122, 0.241); force (-181.5, -66.7, -56.4)
C8: at (-1.931, -1.168, -0.073); force (160.4, -179.2, -56.1)
P9: at (-0.464, -2.306, -0.396); force (-51.2, 11.1, 79.2)
C10: at (0.411, -1.423, -1.720); force (126.5, -89.3, -105.3)
C11: at (-1.334, -3.624, -1.360); force (-178.1, 378.1, 55.7)
C12: at (0.378, 0.558, 1.009); force (122.3, 316.1, 57.3)
H13: at (2.748, 1.134, 2.928); force (-23.4, 19.8, -80.7)
H14: at (3.501, 1.516, 1.486); force (215.4, 111.3, -118.5)
H15: at (2.825, -0.048, 1.774); force (-15.2, -71.6, -81.3)
H16: at (2.119, 3.558, 1.050); force (-85.1, -71.4, -61.7)
H17: at (-0.122, 4.256, 0.055); force (10.1, 77.0, -37.5)
H18: at (-1.963, 2.680, -0.367); force (99.7, -60.5, 98.2)
H19: at (-2.950, 0.555, 0.236); force (40.6, 18.4, 27.9)
H20: at (-2.827, -1.748, -0.186); force (-59.9, 20.0, 3.6)
H21: at (1.238, -2.063, -2.197); force (-123.0, 59.4, 78.5)
H22: at (-0.280, -1.153, -2.513); force (-0.4, 28.5, -12.2)
H23: at (0.931, -0.560, -1.322); force (-15.7, 26.8, 1.7)
H24: at (-0.663, -4.274, -1.676); force (316.5, -274.3, -158.4)
H25: at (-1.951, -4.168, -0.707); force (-120.1, -44.4, 76.9)
H26: at (-1.858, -3.185, -2.216); force (-16.0, -26.1, 24.1)
H27: at (0.548, -0.438, 1.355); force (-19.0, -53.9, -7.0)

CC[C@H]1O[C@@H]1C(C)C:

Energy above the relaxed shape: 176.5 kJ/mol

C1: at (0.306, 0.226, 3.456); force (3.8, 0.3, -0.8)
C2: at (-0.476, -0.239, 2.236); force (-4.2, -1.0, -3.7)
C3: at (0.069, 0.350, 0.970); force (5.3, 3.7, -4.4)
O4: at (1.313, -0.207, 0.511); force (-4.1, 0.6, 0.9)
C5: at (0.136, -0.393, -0.285); force (22.6, -26.7, -21.2)
C6: at (0.124, 0.275, -1.630); force (-247.0, 81.0, 33.6)
C7: at (0.762, -0.440, -2.705); force (757.8, -46.0, 300.9)
C8: at (-1.299, 0.318, -2.173); force (-111.2, 65.7, 73.7)
H9: at (0.251, 1.310, 3.566); force (-0.4, 0.0, -0.1)
H10: at (-0.082, -0.224, 4.368); force (-0.3, 0.2, 0.0)
H11: at (1.356, -0.049, 3.359); force (-1.5, 0.2, 0.2)
H12: at (-0.436, -1.326, 2.154); force (0.2, 0.2, 0.2)
H13: at (-1.528, 0.042, 2.329); force (-0.3, 0.1, 0.2)
H14: at (0.042, 1.435, 0.901); force (-0.2, 1.6, 0.7)
H15: at (-0.234, -1.418, -0.275); force (0.2, 1.6, 0.0)
H16: at (0.487, 1.296, -1.488); force (17.4, -12.8, -21.2)
H17: at (1.103, 0.047, -3.550); force (-37.1, 96.6, -186.4)
H18: at (2.073, -0.491, -2.173); force (-279.4, -1.1, -135.5)
H19: at (0.723, -1.476, -2.747); force (-107.0, -169.7, -41.4)
H20: at (-1.327, 0.796, -3.152); force (3.7, 0.4, 5.0)
H21: at (-1.698, -0.692, -2.286); force (4.9, 2.5, 3.1)
H22: at (-1.963, 0.870, -1.506); force (-23.1, 2.4, -3.8)

C#CCCCOC:

Energy above the relaxed shape: 322.7 kJ/mol

C1: at (-1.197, -2.793, -0.578); force (-17.6, -245.8, -185.8)
C2: at (-1.135, -1.946, 0.185); force (176.9, 644.2, 720.4)
C3: at (-0.822, -0.973, 1.357); force (-337.9, 90.9, -627.0)
C4: at (-0.963, 0.484, 0.797); force (-446.6, -62.7, -9.1)
C5: at (-0.022, 0.933, -0.251); force (-997.6, -64.9, -582.6)
O6: at (1.137, 0.975, 0.110); force (828.3, -57.5, 430.0)
C7: at (2.123, 1.236, -0.810); force (-159.6, 262.6, -0.4)
H8: at (-1.349, -3.338, -1.361); force (-65.7, -302.6, -371.8)
H9: at (-1.431, -1.269, 2.106); force (-163.0, -20.1, 254.4)
H10: at (0.124, -0.934, 1.530); force (573.7, -116.2, 167.7)
H11: at (-2.029, 0.478, 0.325); force (164.9, 35.6, 46.8)
H12: at (-1.056, 1.239, 1.535); force (25.5, 40.0, 127.3)
H13: at (-0.402, 0.097, -1.157); force (175.3, 187.5, 136.5)
H14: at (-0.385, 1.974, -0.672); force (19.6, -149.6, 44.7)
H15: at (3.053, 1.169, -0.356); force (151.7, 39.4, 77.9)
H16: at (1.862, 2.176, -1.343); force (67.5, 3.9, 53.9)
H17: at (2.037, 0.543, -1.525); force (4.8, -284.9, -283.1)